**Enthalpies of isomers, calculated (gas phase, 298.15 K)**

C13H19FN4O (±0.8 kcal/mol)

isomer	relative enthalpy (kcal/mol)
CC(=O)N[C@H](C[C@]12CCCC[C@H]1C2)n1cnnc1F	2.0
CC(=O)N[C@H]1CCC[C@H]1/N=N/[C@@H]1CC[C@](F)(C#N)C1	0.0

C8H17ClN2O (±0.2 kcal/mol)

isomer	relative enthalpy (kcal/mol)
CC(C)(C)[C@]1(Cl)CCO[C@H]1NN	0.0
CC(C)(C)[C@]1(Cl)CCO[C@@H]1NN	2.2

C7H9FO (±0.19 kcal/mol)

isomer	relative enthalpy (kcal/mol)
C=C(/C=C/CF)C(C)=O	0.0
C=C(/C=C\CF)C(C)=O	1.4

C5H11NO2 (±0.18 kcal/mol)

isomer	relative enthalpy (kcal/mol)
CC/N=C(/CO)OC	0.3
CC/N=C(\CO)OC	0.0

C12H15NO (±0.2 kcal/mol)

isomer	relative enthalpy (kcal/mol)
COc1ccc([C@H]2C[N@@]2C2CC2)cc1	2.5
COc1ccc([C@H]2C[N@]2C2CC2)cc1	0.0

C8H16OS (±0.2 kcal/mol)

isomer	relative enthalpy (kcal/mol)
C[C@H](CCO)[C@@H]1CCSC1	0.1
C[C@H](CCO)[C@H]1CCSC1	0.0

C11H14F3N3O3S2 (±0.3 kcal/mol)

isomer	relative enthalpy (kcal/mol)
C/C(=C/C(F)(F)F)[C@H]1[C@@H](Cc2ncno2)CS[C@@H]1S(N)(=O)=O	1.7
C/C(=C\C(F)(F)F)[C@H]1[C@H](Cc2ncno2)CS[C@H]1S(N)(=O)=O	0.0
C/C(=C/C(F)(F)F)[C@H]1[C@H](Cc2ncno2)CS[C@H]1S(N)(=O)=O	0.9
C/C(=C/C(F)(F)F)[C@H]1[C@@H](Cc2ncno2)CS[C@H]1S(N)(=O)=O	5.6

C9H9ClN4O2 (±0.7 kcal/mol)

isomer	relative enthalpy (kcal/mol)
COc1nc2ncnc(Cl)c2nc1CCO	0.0
CCc1c(Cl)c(N)c(C(N)=O)c2nonc12	18.0